Isomers (calculated, isolated molecules, 298.15 K)

C10H14O4 (±0.2 kcal/mol)

isomer: relative enthalpy (kcal/mol)
- C=C[C@@H](O/C=C\CC(C)=O)OC(C)=O: 0.0
- C=C[C@@H](O/C=C/CC(C)=O)OC(C)=O: 0.7

C11H15NO3S (±0.7 kcal/mol)

- C[C@@H](Cc1ccncc1)OC(=O)C[S@](C)=O: 0.0
- CO/C(Cc1ccccc1)=N/CS(C)(=O)=O: 7.3

C4H7FN2S (±0.4 kcal/mol)

- C=CNC(=S)NCF: 0.0
- C=C(C)NC(=S)NF: 45.0
- C=CCNC(=S)NF: 48.4

C12H16FNSi (±0.2 kcal/mol)

- C[Si](C)(C)/C=C/C=N/c1ccc(F)cc1: 0.0
- C[Si](C)(C)/C=C\C=N\c1ccc(F)cc1: 2.0
- C[Si](C)(C)/C=C/C=N\c1ccc(F)cc1: 2.6
- C[Si](C)(C)/C=C\C=N/c1ccc(F)cc1: 5.1

C6H8ClN3S (±0.2 kcal/mol)

- CC/C(=C(/N)Cl)c1cnsn1: 0.0
- CC/C(=C(\N)Cl)c1cnsn1: 5.0

C11H13NS (±0.6 kcal/mol)

- CSCCCc1ccc(C#N)cc1: 0.0
- CS[C@@H](C#N)Cc1ccc(C)cc1: 0.8
- C=C[C@@H](S)N/C=C/c1ccccc1: 24.3
- CC#C/C=C/N(C)Cc1cccs1: 55.4